Distorted molecules, calculated positions (Å) and forces (eV/Å, ±0.009). Atoms in the order of the SMILES, hydrogens last

CC#C[C@@H]1C[C@@H]1c1cccs1:

Energy above the relaxed shape: 6.495 eV

atom x y z Fx Fy Fz
C1 -1.665 -0.296 -3.019 -6.511 -7.048 7.394
C2 -1.825 -0.082 -1.434 -0.581 -0.366 -14.128
C3 -1.665 -0.197 -0.327 1.386 1.620 10.841
C4 -1.534 0.208 1.048 -11.452 -4.892 -0.497
C5 -1.018 1.281 1.875 1.248 3.933 -3.201
C6 -0.499 -0.063 1.814 10.913 -3.391 5.157
C7 0.832 -0.288 1.014 1.081 4.471 0.711
C8 1.942 0.654 0.626 -7.558 2.884 6.089
C9 2.854 0.114 -0.080 4.298 -5.161 -3.381
C10 2.659 -1.390 -0.313 -1.061 7.306 1.841
S11 1.214 -1.686 0.369 -1.197 -4.750 -0.429
H12 -2.715 -0.865 -3.315 2.619 1.297 0.553
H13 -1.725 0.537 -3.409 0.426 7.868 -4.310
H14 -0.935 -0.981 -3.105 2.813 -1.624 -0.940
H15 -2.536 -0.342 1.672 2.198 1.689 -1.917
H16 -0.559 1.986 1.063 -0.496 -0.482 2.544
H17 -1.579 1.581 2.743 0.015 0.423 -0.269
H18 -0.289 -0.590 2.848 -1.556 0.553 -2.211
H19 1.826 1.674 1.182 0.760 -1.718 -1.721
H20 3.714 0.658 -0.395 0.589 -0.069 -0.330
H21 3.303 -1.985 -0.779 2.065 -2.544 -1.793

O=C(O)CC(=O)/C=C/c1ccc(F)cc1:

Energy above the relaxed shape: 0.593 eV

atom x y z Fx Fy Fz
O1 -5.167 0.925 2.374 3.140 -1.945 -4.132
C2 -4.479 0.448 1.354 -4.330 3.400 7.350
O3 -5.127 0.026 0.345 0.122 -0.840 -1.949
C4 -3.019 0.439 1.508 1.147 -0.339 -0.633
C5 -2.235 0.031 0.283 0.500 0.017 0.090
O6 -2.780 -0.354 -0.744 -0.163 0.001 0.032
C7 -0.771 0.116 0.406 -0.030 0.001 -0.015
C8 0.016 -0.228 -0.626 0.023 -0.012 -0.025
C9 1.471 -0.206 -0.674 0.025 -0.011 -0.023
C10 2.264 0.235 0.395 -0.004 -0.003 -0.022
C11 3.645 0.235 0.303 -0.011 -0.011 -0.020
C12 4.233 -0.213 -0.871 0.020 0.003 0.021
F13 5.568 -0.215 -0.959 -0.005 0.005 0.001
C14 3.491 -0.655 -1.949 -0.058 -0.002 -0.001
C15 2.106 -0.646 -1.840 0.018 0.017 0.028
H16 -4.426 -0.232 -0.289 -0.157 -0.277 -0.661
H17 -2.674 1.419 1.841 -0.163 -0.012 -0.025
H18 -2.754 -0.246 2.318 -0.086 0.006 -0.026
H19 -0.372 0.460 1.351 -0.006 0.000 -0.007
H20 -0.488 -0.563 -1.527 0.005 0.000 0.004
H21 1.801 0.586 1.306 -0.010 0.006 0.019
H22 4.269 0.573 1.116 0.009 0.005 0.013
H23 3.989 -0.994 -2.844 0.013 -0.005 -0.013
H24 1.504 -0.987 -2.671 -0.002 -0.004 -0.007